Isomers (computed, isolated molecules, 298.15 K):

**C6H13NOS (±0.19 kcal/mol)**

isomer: relative enthalpy (kcal/mol)
C=C[C@@H](N(C)C)[S@@](C)=O: 0.0
C=C[C@@H](N(C)C)[S@](C)=O: 0.2

**C8H16N4O (±0.6 kcal/mol)**

C1NC[C@@]23NCC[C@@H]2NCO[C@@H]3N1: 0.0
CNC[C@@H](COC)c1nnc(C)[nH]1: 3.1
C[C@@]1(NO)CC[C@@H](C#N)[C@H](NN)C1: 34.9
CCn1c(NO)cc(NC)c1NC: 41.2

**C2H2BrNO3 (±0.3 kcal/mol)**

O=CN(Br)C(=O)O: 0.0
O=C(Br)C[N+](=O)[O-]: 60.8
O=[N+]([O-])[C@@H]1O[C@H]1Br: 91.1

**C6H9F2NO (±0.5 kcal/mol)**

OCC/N=C/C=C/C(F)F: 0.0
CC(=O)C[N@@]1C[C@@H]1C(F)F: 2.4
C=CC/C(CC(F)F)=N/O: 17.7